Bond dissociation enthalpies (computed, gas phase, 298.15 K, some bonds left out, ±0.5 kcal/mol):

O=C(CC(F)F)ON=Cc1ccccc1:

bond,radicals formed,bond dissociation enthalpy (kcal/mol)
N-O,[O]C(=O)CC(F)F + [N]=Cc1ccccc1,54.0
C-O,O=[C]CC(F)F + [O]N=Cc1ccccc1,73.2
C-C,[CH2]C(=O)ON=Cc1ccccc1 + F[CH]F,90.4
C-C,O=[C]ON=Cc1ccccc1 + [CH2]C(F)F,92.1
C-H,O=C([CH]C(F)F)ON=Cc1ccccc1 + [H] (hydrogen atom),98.1
C-H,O=C(C[C](F)F)ON=Cc1ccccc1 + [H] (hydrogen atom),103.0
C-C,[CH]=NOC(=O)CC(F)F + [c]1ccccc1 (phenyl radical),112.8
C-H,O=C(CC(F)F)ON=Cc1cc[c]cc1 + [H] (hydrogen atom),113.0
C-H,O=C(CC(F)F)ON=Cc1c[c]ccc1 + [H] (hydrogen atom),113.0
C-H,O=C(CC(F)F)ON=Cc1[c]cccc1 + [H] (hydrogen atom),113.2
C-F,O=C(C[CH]F)ON=Cc1ccccc1 + [F] (fluorine atom),121.0

Oc1cc(Br)on1:

bond,radicals formed,bond dissociation enthalpy (kcal/mol)
C-Br,Oc1c[c]on1 + [Br] (bromine atom),84.3
O-H,[O]c1cc(Br)on1 + [H] (hydrogen atom),93.8
C-O,[OH] (hydroxyl radical) + Brc1c[c]no1,117.3
C-H,Oc1[c]c(Br)on1 + [H] (hydrogen atom),123.4

OC=Cc1ccccc1:

bond,radicals formed,bond dissociation enthalpy (kcal/mol)
O-H,[O]C=Cc1ccccc1 + [H] (hydrogen atom),77.2
C-H,OC=[C]c1ccccc1 + [H] (hydrogen atom),106.4
C-O,[OH] (hydroxyl radical) + [CH]=Cc1ccccc1,109.3
C-H,O[C]=Cc1ccccc1 + [H] (hydrogen atom),109.8
C-H,OC=Cc1c[c]ccc1 + [H] (hydrogen atom),112.5
C-H,OC=Cc1[c]cccc1 + [H] (hydrogen atom),113.0
C-H,OC=Cc1cc[c]cc1 + [H] (hydrogen atom),113.0
C-C,[CH]=CO + [c]1ccccc1 (phenyl radical),117.6

OB(O)c1cocc1F:

bond,radicals formed,bond dissociation enthalpy (kcal/mol)
O-H,[O]B(O)c1cocc1F + [H] (hydrogen atom),117.9
C-H,OB(O)c1[c]occ1F + [H] (hydrogen atom),119.9
C-H,OB(O)c1co[c]c1F + [H] (hydrogen atom),122.1
C-F,OB(O)c1[c]coc1 + [F] (fluorine atom),128.2
C-B,O[B]O + Fc1[c]coc1,131.0
B-O,[OH] (hydroxyl radical) + O[B]c1cocc1F,151.0

CSCOC(=O)OCCF:

bond,radicals formed,bond dissociation enthalpy (kcal/mol)
C-S,C[S] + [CH2]OC(=O)OCCF,71.7
C-S,[CH3] (methyl radical) + O=C(OC[S])OCCF,72.9
C-O,[CH2]SC + [O]C(=O)OCCF,81.1
C-O,CSCOC([O])=O + [CH2]CF,88.5
C-C,[CH2]OC(=O)OCSC + [CH2]F,90.9
C-H,[CH2]SCOC(=O)OCCF + [H] (hydrogen atom),94.7
C-H,CS[CH]OC(=O)OCCF + [H] (hydrogen atom),95.7
C-H,CSCOC(=O)O[CH]CF + [H] (hydrogen atom),97.5
C-H,CSCOC(=O)OC[CH]F + [H] (hydrogen atom),98.1
C-O,CSC[O] + O=[C]OCCF,99.1
C-O,CSCO[C]=O + [O]CCF,101.5
C-F,[CH2]COC(=O)OCSC + [F] (fluorine atom),111.2

C#CCC(N)Cc1ccccc1:

bond,radicals formed,bond dissociation enthalpy (kcal/mol)
C-C,C#CC[CH]N + [CH2]c1ccccc1 (benzyl radical),72.7
C-C,C#C[CH2] + N[CH]Cc1ccccc1,73.4
C-N,C#CC[CH]Cc1ccccc1 + [NH2] (amino radical),88.7
C-H,C#C[CH]C(N)Cc1ccccc1 + [H] (hydrogen atom),90.1
C-H,C#CCC(N)[CH]c1ccccc1 + [H] (hydrogen atom),90.8
C-H,C#CC[C](N)Cc1ccccc1 + [H] (hydrogen atom),91.9
N-H,C#CCC([NH])Cc1ccccc1 + [H] (hydrogen atom),101.1
C-C,C#CCC([CH2])N + [c]1ccccc1 (phenyl radical),104.4
C-H,C#CCC(N)Cc1c[c]ccc1 + [H] (hydrogen atom),112.5
C-H,C#CCC(N)Cc1cc[c]cc1 + [H] (hydrogen atom),112.9
C-H,C#CCC(N)Cc1[c]cccc1 + [H] (hydrogen atom),113.0
C-C,[C]#C + [CH2]C(N)Cc1ccccc1,127.0
C-H,[C]#CCC(N)Cc1ccccc1 + [H] (hydrogen atom),133.1